## Electron affinities of radicals (calculated, isolated molecules, 298.15 K, machine-learned potential, ±0.02 eV)

radical,anion,electron affinity (eV)
CCC1[N]C1N(C)C,CCC1[N-]C1N(C)C,1.217
CN(C)C1[N]C1[Si](C)(C)C,CN(C)C1[N-]C1[Si](C)(C)C,1.235
CCC1N[C]1C(N)=O,CCC1N[C-]1C(N)=O,1.474
COC(=O)[C]1NC1c1ccc(N)cc1,COC(=O)[C-]1NC1c1ccc(N)cc1,1.569
CN(C)C1[N]C1c1ccco1,CN(C)C1[N-]C1c1ccco1,1.615
COC(=O)C1[N]C1[SiH3],COC(=O)C1[N-]C1[SiH3],1.626
COC(=O)C1[N]C1c1ccc(N)cc1,COC(=O)C1[N-]C1c1ccc(N)cc1,1.657
COC(=O)[C]1NC1[SiH3],COC(=O)[C-]1NC1[SiH3],1.678
CCC1[N]C1C(N)=O,CCC1[N-]C1C(N)=O,1.735
CN(C)C1[N]C1c1ccc(Cl)cc1,CN(C)C1[N-]C1c1ccc(Cl)cc1,1.776
COC(=O)C1NC1c1ccc([NH])cc1,COC(=O)C1NC1c1ccc([NH-])cc1,1.792
CCC1NC1C([NH])=O,CCC1NC1C([NH-])=O,3.148